Bond dissociation enthalpy by substituent, computed (gas phase, 298.15 K, from a machine-learned potential, ±0.5 kcal/mol)

substituent    molecule                    product                              bond dissociation enthalpy (kcal/mol)
4-cyanophenyl  N#Cc1ccc(COC(=S)CC(F)F)cc1  N#Cc1ccc([CH]OC(=S)CC(F)F)cc1 + [H]  86.2
4-aminophenyl  Nc1ccc(COC(=S)CC(F)F)cc1    Nc1ccc([CH]OC(=S)CC(F)F)cc1 + [H]    88.3
methyl         CCOC(=S)CC(F)F              C[CH]OC(=S)CC(F)F + [H]              97.9
2-oxopropyl    CC(=O)CCOC(=S)CC(F)F        CC(=O)C[CH]OC(=S)CC(F)F + [H]        99.3
H              COC(=S)CC(F)F               [CH2]OC(=S)CC(F)F + [H]              99.8

substituent      molecule                 product                            bond dissociation enthalpy (kcal/mol)
mercapto         COc1cccc(NCS)c1          COc1cccc([NH])c1 + [CH2]S          67.9
carboxy          COc1cccc(NCC(=O)O)c1     COc1cccc([NH])c1 + [CH2]C(=O)O     68.9
methoxycarbonyl  COC(=O)CNc1cccc(OC)c1    [CH2]C(=O)OC + COc1cccc([NH])c1    69.2
benzyl           COc1cccc(NCCc2ccccc2)c1  COc1cccc([NH])c1 + [CH2]Cc1ccccc1  74.9
fluoro           COc1cccc(NCF)c1          COc1cccc([NH])c1 + [CH2]F          80.1

substituent      molecule               product                      bond dissociation enthalpy (kcal/mol)
cyclopropyl      BrCNc1cccc(C2CC2)c1    [NH]CBr + [c]1cccc(C2CC2)c1  103.6
bromo            BrCNc1cccc(Br)c1       [NH]CBr + Brc1c[c]ccc1       103.6
methyl           Cc1cccc(NCBr)c1        Cc1c[c]ccc1 + [NH]CBr        103.6
methoxycarbonyl  COC(=O)c1cccc(NCBr)c1  COC(=O)c1c[c]ccc1 + [NH]CBr  104.0
acetyl           CC(=O)c1cccc(NCBr)c1   CC(=O)c1c[c]ccc1 + [NH]CBr   104.0